Computed vibrations (isolated molecules, harmonic)

**O=[N+]([O-])O/C=C/CO, C3H5NO4**

Vibrational wavenumbers, cm⁻¹: 39, 71, 116, 163, 232, 329, 356, 405, 517, 640, 682, 761, 844, 845, 937, 968, 1055, 1124, 1134, 1214, 1288, 1310, 1348, 1380, 1426, 1514, 1714, 1730, 3026, 3104, 3192, 3223, 3836
Zero-point energy: 57.9 kcal/mol
Entropy at 298.15 K (vibrations below 60 cm^-1 counted as 60): 380.5 J/(mol K)
Rotational constants (GHz): 6.989, 0.813, 0.771

**O=[N+]([O-])O/C=C\CO, C3H5NO4**

Vibrational wavenumbers, cm⁻¹: 32, 63, 99, 189, 250, 312, 348, 497, 545, 620, 743, 766, 774, 848, 943, 962, 1019, 1073, 1127, 1216, 1255, 1315, 1367, 1405, 1438, 1515, 1709, 1732, 3056, 3108, 3194, 3242, 3840
Zero-point energy: 58.0 kcal/mol
Entropy at 298.15 K (vibrations below 60 cm^-1 counted as 60): 380.3 J/(mol K)
Rotational constants (GHz): 5.074, 0.954, 0.902

**CCC[C@](N)(O)OC(C)=O, C6H13NO3**

Vibrational wavenumbers, cm⁻¹: 41, 66, 83, 100, 117, 184, 218, 249, 295, 307, 348, 364, 398, 496, 521, 548, 590, 636, 669, 752, 785, 841, 872, 919, 936, 958, 1036, 1062, 1075, 1085, 1118, 1150, 1195, 1260, 1297, 1325, 1331, 1362, 1413, 1415, 1419, 1478, 1479, 1487, 1504, 1507, 1509, 1521, 1662, 1754, 3034, 3045, 3061, 3066, 3089, 3102, 3117, 3121, 3141, 3181, 3524, 3617, 3754
Zero-point energy: 123.8 kcal/mol
Entropy at 298.15 K (vibrations below 60 cm^-1 counted as 60): 447.5 J/(mol K)
Rotational constants (GHz): 2.143, 0.815, 0.691

**C=C[C@H](N/C=C/CCO)C(F)F, C8H13F2NO**

Vibrational wavenumbers, cm⁻¹: 31, 44, 74, 79, 87, 113, 180, 201, 217, 260, 290, 339, 365, 402, 426, 462, 478, 526, 558, 653, 668, 781, 806, 870, 894, 928, 953, 970, 977, 1004, 1023, 1093, 1097, 1118, 1145, 1166, 1181, 1210, 1229, 1256, 1303, 1315, 1324, 1352, 1357, 1375, 1383, 1396, 1419, 1433, 1460, 1480, 1521, 1533, 1693, 1719, 2975, 2998, 3028, 3082, 3101, 3116, 3141, 3167, 3175, 3181, 3239, 3608, 3788
Zero-point energy: 129.8 kcal/mol
Entropy at 298.15 K (vibrations below 60 cm^-1 counted as 60): 485.2 J/(mol K)
Rotational constants (GHz): 1.457, 0.427, 0.376